Calculated reaction energies (isolated molecules, 298.15 K, machine-learned potential, ±0.03 eV):

| reaction | type | reaction enthalpy (eV) |
| --- | --- | --- |
| CCc1ccc(F)cn1 + chlorine (ClCl) → Fc1ccc(CCCl)nc1 + hydrogen chloride (Cl) | chlorination of a saturated carbon | -1.263 |
| CCc1ccc(F)cn1 + chlorine (ClCl) → CC(Cl)c1ccc(F)cn1 + hydrogen chloride (Cl) | chlorination of a saturated carbon | -1.294 |
| CCc1ccc(F)cn1 + chlorine (ClCl) → CCc1cc(Cl)c(F)cn1 + hydrogen chloride (Cl) | chlorination of the aromatic ring | -1.165 |
| CCc1ccc(F)cn1 + chlorine (ClCl) → CCc1ccc(F)c(Cl)n1 + hydrogen chloride (Cl) | chlorination of the aromatic ring | -1.259 |
| CCc1ccc(F)cn1 + nitric acid (O[N+](=O)[O-]) → CCc1cc([N+](=O)[O-])c(F)cn1 + water (O) | nitration of the aromatic ring with nitric acid | -0.943 |
| CCc1ccc(F)cn1 + nitric acid (O[N+](=O)[O-]) → CCc1ncc(F)cc1[N+](=O)[O-] + water (O) | nitration of the aromatic ring with nitric acid | -1.095 |